# Bond dissociation enthalpies (calculated, isolated molecules, 298.15 K, ±0.5 kcal/mol)

## NC(=O)c1csc(C(F)(F)F)n1

bond: radicals formed | bond dissociation enthalpy (kcal/mol)
C-N: amino radical, [NH2] + O=[C]c1csc(C(F)(F)F)n1 | 104.6
C-C: N[C]=O + FC(F)(F)c1n[c]cs1 | 105.9
C-C: NC(=O)c1cs[c]n1 + F[C](F)F | 105.0
C-F: NC(=O)c1csc([C](F)F)n1 + fluorine atom, [F] | 116.1
N-H: [NH]C(=O)c1csc(C(F)(F)F)n1 + hydrogen atom, [H] | 117.0
C-H: NC(=O)c1[c]sc(C(F)(F)F)n1 + hydrogen atom, [H] | 121.0

## C=CC(SC=CC(C)=O)c1cccs1

C-C: vinyl radical, [CH]=C + CC(=O)C=CS[CH]c1cccs1 | 82.5
C-S: C=C[CH]c1cccs1 + CC(=O)C=C[S] | 43.7
C-S: C=CC([S])c1cccs1 + [CH]=CC(C)=O | 87.9
C-C: [CH]=CSC(C=C)c1cccs1 + acetyl radical, C[C]=O | 97.4
C-C: C=CC(SC=C[C]=O)c1cccs1 + methyl radical, [CH3] | 84.0
C-C: C=C[CH]SC=CC(C)=O + [c]1cccs1 | 89.8
C-H: [CH]=CC(SC=CC(C)=O)c1cccs1 + hydrogen atom, [H] | 111.6
C-H: C=[C]C(SC=CC(C)=O)c1cccs1 + hydrogen atom, [H] | 107.8
C-H: C=C[C](SC=CC(C)=O)c1cccs1 + hydrogen atom, [H] | 74.3
C-H: C=CC(S[C]=CC(C)=O)c1cccs1 + hydrogen atom, [H] | 103.9
C-H: C=CC(SC=[C]C(C)=O)c1cccs1 + hydrogen atom, [H] | 111.8
C-H: [CH2]C(=O)C=CSC(C=C)c1cccs1 + hydrogen atom, [H] | 95.9
C-H: C=CC(SC=CC(C)=O)c1[c]ccs1 + hydrogen atom, [H] | 115.7
C-H: C=CC(SC=CC(C)=O)c1c[c]cs1 + hydrogen atom, [H] | 115.6
C-H: C=CC(SC=CC(C)=O)c1cc[c]s1 + hydrogen atom, [H] | 117.7

## Cc1cc(C=NO)c(Br)c2cncc(NC(=O)c3cccnc3)c12

C-C: methyl radical, [CH3] + O=C(Nc1cncc2c(Br)c(C=NO)c[c]c12)c1cccnc1 | 97.6
C-C: Cc1c[c]c(Br)c2cncc(NC(=O)c3cccnc3)c12 + [CH]=NO | 111.8
N-O: Cc1cc(C=[N])c(Br)c2cncc(NC(=O)c3cccnc3)c12 + hydroxyl radical, [OH] | 62.5
C-Br: Cc1cc(C=NO)[c]c2cncc(NC(=O)c3cccnc3)c12 + bromine atom, [Br] | 80.6
C-N: Cc1cc(C=NO)c(Br)c2cnc[c]c12 + [NH]C(=O)c1cccnc1 | 102.1
C-N: Cc1cc(C=NO)c(Br)c2cncc([NH])c12 + O=[C]c1cccnc1 | 76.6
C-C: Cc1cc(C=NO)c(Br)c2cncc(N[C]=O)c12 + [c]1cccnc1 | 101.5
C-H: [CH2]c1cc(C=NO)c(Br)c2cncc(NC(=O)c3cccnc3)c12 + hydrogen atom, [H] | 88.5
C-H: Cc1[c]c(C=NO)c(Br)c2cncc(NC(=O)c3cccnc3)c12 + hydrogen atom, [H] | 113.2
C-H: Cc1cc([C]=NO)c(Br)c2cncc(NC(=O)c3cccnc3)c12 + hydrogen atom, [H] | 103.5
O-H: Cc1cc(C=N[O])c(Br)c2cncc(NC(=O)c3cccnc3)c12 + hydrogen atom, [H] | 83.1
C-H: Cc1cc(C=NO)c(Br)c2[c]ncc(NC(=O)c3cccnc3)c12 + hydrogen atom, [H] | 106.2
C-H: Cc1cc(C=NO)c(Br)c2cn[c]c(NC(=O)c3cccnc3)c12 + hydrogen atom, [H] | 107.8
N-H: Cc1cc(C=NO)c(Br)c2cncc([N]C(=O)c3cccnc3)c12 + hydrogen atom, [H] | 89.0
C-H: Cc1cc(C=NO)c(Br)c2cncc(NC(=O)c3[c]ccnc3)c12 + hydrogen atom, [H] | 110.1
C-H: Cc1cc(C=NO)c(Br)c2cncc(NC(=O)c3c[c]cnc3)c12 + hydrogen atom, [H] | 113.5
C-H: Cc1cc(C=NO)c(Br)c2cncc(NC(=O)c3cc[c]nc3)c12 + hydrogen atom, [H] | 107.7
C-H: Cc1cc(C=NO)c(Br)c2cncc(NC(=O)c3[c]nccc3)c12 + hydrogen atom, [H] | 103.7

## CC(=O)NC(=O)NC(N)=O

C-C: methyl radical, [CH3] + NC(=O)NC(=O)N[C]=O | 91.3
C-N: acetyl radical, C[C]=O + [NH]C(=O)NC(N)=O | 101.7
C-N: CC([NH])=O + NC(=O)N[C]=O | 104.7
C-N: CC(=O)N[C]=O + [NH]C(N)=O | 104.9
C-N: CC(=O)NC([NH])=O + N[C]=O | 105.4
C-N: CC(=O)NC(=O)N[C]=O + amino radical, [NH2] | 104.7
C-H: [CH2]C(=O)NC(=O)NC(N)=O + hydrogen atom, [H] | 98.4
N-H: CC(=O)[N]C(=O)NC(N)=O + hydrogen atom, [H] | 116.0
N-H: CC(=O)NC(=O)[N]C(N)=O + hydrogen atom, [H] | 117.3
N-H: CC(=O)NC(=O)NC([NH])=O + hydrogen atom, [H] | 115.5

## CS(=O)(=O)C(=NO)c1cn[nH]c1

C-S: methyl radical, [CH3] + O=[S](=O)C(=NO)c1cn[nH]c1 | 74.4
C-S: C[S](=O)=O + ON=[C]c1cn[nH]c1 | 72.4
N-O: CS(=O)(=O)C(=[N])c1cn[nH]c1 + hydroxyl radical, [OH] | 61.7
C-C: CS(=O)(=O)[C]=NO + [c]1cn[nH]c1 | 122.8
C-H: [CH2]S(=O)(=O)C(=NO)c1cn[nH]c1 + hydrogen atom, [H] | 105.1
O-H: CS(=O)(=O)C(=N[O])c1cn[nH]c1 + hydrogen atom, [H] | 85.8
C-H: CS(=O)(=O)C(=NO)c1[c]n[nH]c1 + hydrogen atom, [H] | 118.4
N-H: CS(=O)(=O)C(=NO)C1=C[N]N=C1 + hydrogen atom, [H] | 109.3
C-H: CS(=O)(=O)C(=NO)c1[c][nH]nc1 + hydrogen atom, [H] | 120.8

## CS(=O)(=O)c1ncccc1Cl

C-S: methyl radical, [CH3] + O=[S](=O)c1ncccc1Cl | 73.6
C-S: C[S](=O)=O + Clc1[c]nccc1 | 73.3
C-Cl: CS(=O)(=O)c1[c]cccn1 + chlorine atom, [Cl] | 94.7
C-H: [CH2]S(=O)(=O)c1ncccc1Cl + hydrogen atom, [H] | 105.1
C-H: CS(=O)(=O)c1n[c]ccc1Cl + hydrogen atom, [H] | 109.4
C-H: CS(=O)(=O)c1nc[c]cc1Cl + hydrogen atom, [H] | 113.9
C-H: CS(=O)(=O)c1ncc[c]c1Cl + hydrogen atom, [H] | 114.3

## O=C(NC1(C#Cc2nnn[nH]2)CCNCC1)c1cccc(O)c1

C-N: O=[C]c1cccc(O)c1 + [NH]C1(C#Cc2nnn[nH]2)CCNCC1 | 95.8
C-N: [NH]C(=O)c1cccc(O)c1 + C(#Cc1nnn[nH]1)[C]1CCNCC1 | 79.1
C-C: O=C(N[C]1CCNCC1)c1cccc(O)c1 + [C]#Cc1nnn[nH]1 | 121.4
C-C: [C]#CC1(NC(=O)c2cccc(O)c2)CCNCC1 + [c]1nnn[nH]1 | 147.3
C-C: O=[C]NC1(C#Cc2nnn[nH]2)CCNCC1 + Oc1c[c]ccc1 | 100.7
C-O: O=C(NC1(C#Cc2nnn[nH]2)CCNCC1)c1c[c]ccc1 + hydroxyl radical, [OH] | 111.2
N-H: O=C([N]C1(C#Cc2nnn[nH]2)CCNCC1)c1cccc(O)c1 + hydrogen atom, [H] | 105.7
N-H: O=C(NC1(C#CC2=NN=N[N]2)CCNCC1)c1cccc(O)c1 + hydrogen atom, [H] | 105.1
C-H: O=C(NC1(C#Cc2nnn[nH]2)[CH]CNCC1)c1cccc(O)c1 + hydrogen atom, [H] | 101.8
C-H: O=C(NC1(C#Cc2nnn[nH]2)C[CH]NCC1)c1cccc(O)c1 + hydrogen atom, [H] | 92.4
N-H: O=C(NC1(C#Cc2nnn[nH]2)CC[N]CC1)c1cccc(O)c1 + hydrogen atom, [H] | 95.7
C-H: O=C(NC1(C#Cc2nnn[nH]2)CCNCC1)c1[c]ccc(O)c1 + hydrogen atom, [H] | 111.4
C-H: O=C(NC1(C#Cc2nnn[nH]2)CCNCC1)c1c[c]cc(O)c1 + hydrogen atom, [H] | 113.0
C-H: O=C(NC1(C#Cc2nnn[nH]2)CCNCC1)c1cc[c]c(O)c1 + hydrogen atom, [H] | 114.0
O-H: [O]c1cccc(C(=O)NC2(C#Cc3nnn[nH]3)CCNCC2)c1 + hydrogen atom, [H] | 88.0
C-H: O=C(NC1(C#Cc2nnn[nH]2)CCNCC1)c1[c]c(O)ccc1 + hydrogen atom, [H] | 111.6

## ON=Cn1ncnc1Cl

N-O: hydroxyl radical, [OH] + [N]=Cn1ncnc1Cl | 62.9
C-N: [CH]=NO + ClC1=NC=N[N]1 | 95.2
C-Cl: ON=Cn1[c]ncn1 + chlorine atom, [Cl] | 96.5
O-H: [O]N=Cn1ncnc1Cl + hydrogen atom, [H] | 86.5
C-H: ON=[C]n1ncnc1Cl + hydrogen atom, [H] | 108.8
C-H: ON=Cn1n[c]nc1Cl + hydrogen atom, [H] | 119.5